# Enthalpies of homolysis (calculated, gas phase, 298.15 K, some bonds left out, machine-learned potential, ±0.03 eV)

## CN(c1nnco1)C1([N+](=O)[O-])CCCSC1

| bond | radicals formed | enthalpy of homolysis (eV) |
| --- | --- | --- |
| C-N | C[N]c1nnco1 + O=[N+]([O-])[C]1CCCSC1 | 2.742 |
| C-N | methyl radical, [CH3] + O=[N+]([O-])C1([N]c2nnco2)CCCSC1 | 3.048 |
| C-H | CN(c1nnco1)C1([N+](=O)[O-])C[CH]CSC1 + hydrogen atom, [H] | 4.153 |
| C-H | [CH2]N(c1nnco1)C1([N+](=O)[O-])CCCSC1 + hydrogen atom, [H] | 4.173 |
| C-H | CN(c1nnco1)C1([N+](=O)[O-])[CH]CCSC1 + hydrogen atom, [H] | 4.192 |
| C-N | C[N]C1([N+](=O)[O-])CCCSC1 + [c]1nnco1 | 4.516 |
| C-H | CN(c1nn[c]o1)C1([N+](=O)[O-])CCCSC1 + hydrogen atom, [H] | 5.110 |

## CN(c1nnncc1NCC(F)(F)F)c1cnnc2cc[nH]c12

| bond | radicals formed | enthalpy of homolysis (eV) |
| --- | --- | --- |
| C-N | methyl radical, [CH3] + FC(F)(F)CNc1cnnnc1[N]c1cnnc2cc[nH]c12 | 2.653 |
| C-N | CN(c1nnncc1[NH])c1cnnc2cc[nH]c12 + [CH2]C(F)(F)F | 3.349 |
| C-N | C[N]c1nnncc1NCC(F)(F)F + [c]1cnnc2cc[nH]c12 | 3.725 |
| C-N | C[N]c1cnnc2cc[nH]c12 + FC(F)(F)CNc1[c]nnnc1 | 3.734 |
| C-C | [CH2]Nc1cnnnc1N(C)c1cnnc2cc[nH]c12 + F[C](F)F | 3.907 |
| N-H | CN(c1nnncc1[N]CC(F)(F)F)c1cnnc2cc[nH]c12 + hydrogen atom, [H] | 4.004 |
| C-H | CN(c1nnncc1N[CH]C(F)(F)F)c1cnnc2cc[nH]c12 + hydrogen atom, [H] | 4.062 |
| N-H | CN(c1cnnc2c1[N]C=C2)c1nnncc1NCC(F)(F)F + hydrogen atom, [H] | 4.141 |
| C-H | [CH2]N(c1nnncc1NCC(F)(F)F)c1cnnc2cc[nH]c12 + hydrogen atom, [H] | 4.178 |
| C-N | CN(c1[c]cnnn1)c1cnnc2cc[nH]c12 + [NH]CC(F)(F)F | 4.326 |
| C-H | CN(c1nnn[c]c1NCC(F)(F)F)c1cnnc2cc[nH]c12 + hydrogen atom, [H] | 4.633 |
| C-H | CN(c1nnncc1NCC(F)(F)F)c1[c]nnc2cc[nH]c12 + hydrogen atom, [H] | 4.703 |
| C-H | CN(c1nnncc1NCC(F)(F)F)c1cnnc2c[c][nH]c12 + hydrogen atom, [H] | 5.197 |
| C-H | CN(c1nnncc1NCC(F)(F)F)c1cnnc2[c]c[nH]c12 + hydrogen atom, [H] | 5.278 |
| C-F | CN(c1nnncc1NC[C](F)F)c1cnnc2cc[nH]c12 + fluorine atom, [F] | 5.548 |

## CN1C(C#N)CCC(B(O)O)C1(N)C=O

| bond | radicals formed | enthalpy of homolysis (eV) |
| --- | --- | --- |
| C-C | CN1[C](N)C(B(O)O)CCC1C#N + formyl radical, [CH]=O | 3.207 |
| C-N | methyl radical, [CH3] + N#CC1CCC(B(O)O)C(N)(C=O)[N]1 | 3.504 |
| C-H | CN1C(C#N)CCC(B(O)O)C1(N)[C]=O + hydrogen atom, [H] | 3.858 |
| C-H | CN1C(C#N)CC[C](B(O)O)C1(N)C=O + hydrogen atom, [H] | 4.041 |
| C-H | [CH2]N1C(C#N)CCC(B(O)O)C1(N)C=O + hydrogen atom, [H] | 4.176 |
| C-H | CN1C(C#N)C[CH]C(B(O)O)C1(N)C=O + hydrogen atom, [H] | 4.207 |
| C-H | CN1C(C#N)[CH]CC(B(O)O)C1(N)C=O + hydrogen atom, [H] | 4.354 |
| C-B | CN1C(C#N)CC[CH]C1(N)C=O + O[B]O | 4.439 |
| N-H | CN1C(C#N)CCC(B(O)O)C1([NH])C=O + hydrogen atom, [H] | 4.569 |
| C-C | CN1[CH]CCC(B(O)O)C1(N)C=O + [C]#N | 4.846 |
| O-H | CN1C(C#N)CCC(B([O])O)C1(N)C=O + hydrogen atom, [H] | 4.997 |
| B-O | CN1C(C#N)CCC([B]O)C1(N)C=O + hydroxyl radical, [OH] | 6.582 |

## CN1C(C(C)(C)NO)CC(NO)C1(Cl)NN

| bond | radicals formed | enthalpy of homolysis (eV) |
| --- | --- | --- |
| N-O | CN1C(C(C)(C)NO)CC([NH])C1(Cl)NN + hydroxyl radical, [OH] | 2.758 |
| C-N | CN1[C](Cl)C(NO)CC1C(C)(C)NO + [NH]N | 2.827 |
| N-O | CN1C(C(C)(C)[NH])CC(NO)C1(Cl)NN + hydroxyl radical, [OH] | 2.856 |
| O-H | CN1C(C(C)(C)N[O])CC(NO)C1(Cl)NN + hydrogen atom, [H] | 3.291 |
| C-C | CN1[CH]CC(NO)C1(Cl)NN + C[C](C)NO | 3.339 |
| O-H | CN1C(C(C)(C)NO)CC(N[O])C1(Cl)NN + hydrogen atom, [H] | 3.384 |
| C-N | methyl radical, [CH3] + CC(C)(NO)C1CC(NO)C(Cl)(NN)[N]1 | 3.399 |
| C-C | C[C](NO)C1CC(NO)C(Cl)(NN)N1C + methyl radical, [CH3] | 3.541 |
| N-H | CN1C(C(C)(C)[N]O)CC(NO)C1(Cl)NN + hydrogen atom, [H] | 3.545 |
| N-H | CN1C(C(C)(C)NO)CC(NO)C1(Cl)N[NH] + hydrogen atom, [H] | 3.580 |
| N-H | CN1C(C(C)(C)NO)CC([N]O)C1(Cl)NN + hydrogen atom, [H] | 3.588 |
| C-Cl | CN1[C](NN)C(NO)CC1C(C)(C)NO + chlorine atom, [Cl] | 3.616 |
| C-H | [CH2]N1C(C(C)(C)NO)CC(NO)C1(Cl)NN + hydrogen atom, [H] | 4.032 |
| C-H | CN1[C](C(C)(C)NO)CC(NO)C1(Cl)NN + hydrogen atom, [H] | 4.054 |
| C-H | CN1C(C(C)(C)NO)[CH]C(NO)C1(Cl)NN + hydrogen atom, [H] | 4.337 |
| C-H | [CH2]C(C)(NO)C1CC(NO)C(Cl)(NN)N1C + hydrogen atom, [H] | 4.451 |

## CN1C(CCO)C(N)SC1(Cl)CC(C)(C)C

| bond | radicals formed | enthalpy of homolysis (eV) |
| --- | --- | --- |
| C-Cl | CN1[C](CC(C)(C)C)SC(N)C1CCO + chlorine atom, [Cl] | 3.269 |
| C-N | methyl radical, [CH3] + CC(C)(C)CC1(Cl)[N]C(CCO)C(N)S1 | 3.491 |
| C-C | CN1[C](Cl)SC(N)C1CCO + [CH2]C(C)(C)C | 3.531 |
| C-C | [CH2]C1(Cl)SC(N)C(CCO)N1C + tert-butyl radical, C[C](C)C | 3.612 |
| C-N | CN1C(CCO)[CH]SC1(Cl)CC(C)(C)C + amino radical, [NH2] | 3.668 |
| C-C | CN1[CH]C(N)SC1(Cl)CC(C)(C)C + [CH2]CO | 3.726 |
| C-C | C[C](C)CC1(Cl)SC(N)C(CCO)N1C + methyl radical, [CH3] | 3.849 |
| C-H | CN1[C](CCO)C(N)SC1(Cl)CC(C)(C)C + hydrogen atom, [H] | 3.959 |
| C-C | [CH2]C1C(N)SC(Cl)(CC(C)(C)C)N1C + [CH2]O | 3.970 |
| C-H | CN1C(CCO)[C](N)SC1(Cl)CC(C)(C)C + hydrogen atom, [H] | 4.064 |
| C-O | [CH2]CC1C(N)SC(Cl)(CC(C)(C)C)N1C + hydroxyl radical, [OH] | 4.154 |
| C-H | [CH2]N1C(CCO)C(N)SC1(Cl)CC(C)(C)C + hydrogen atom, [H] | 4.239 |
| C-H | CN1C([CH]CO)C(N)SC1(Cl)CC(C)(C)C + hydrogen atom, [H] | 4.330 |
| C-H | CN1C(C[CH]O)C(N)SC1(Cl)CC(C)(C)C + hydrogen atom, [H] | 4.369 |
| C-H | CN1C(CCO)C(N)SC1(Cl)[CH]C(C)(C)C + hydrogen atom, [H] | 4.389 |
| N-H | CN1C(CCO)C([NH])SC1(Cl)CC(C)(C)C + hydrogen atom, [H] | 4.529 |
| C-H | [CH2]C(C)(C)CC1(Cl)SC(N)C(CCO)N1C + hydrogen atom, [H] | 4.583 |
| O-H | CN1C(CC[O])C(N)SC1(Cl)CC(C)(C)C + hydrogen atom, [H] | 4.819 |

## CN1C2CCCCCC21

| bond | radicals formed | enthalpy of homolysis (eV) |
| --- | --- | --- |
| C-N | methyl radical, [CH3] + C1CCC2[N]C2CC1 | 3.432 |
| C-H | CN1C2[CH]CCCCC21 + hydrogen atom, [H] | 4.121 |
| C-H | [CH2]N1C2CCCCCC21 + hydrogen atom, [H] | 4.148 |
| C-H | CN1C2CC[CH]CCC21 + hydrogen atom, [H] | 4.251 |
| C-H | CN1C2C[CH]CCCC21 + hydrogen atom, [H] | 4.274 |
| C-H | CN1[C]2CCCCCC21 + hydrogen atom, [H] | 4.450 |

## CN1CC(S(=O)(=O)Nc2ccccc2)CCC1(C)C(F)(F)F

| bond | radicals formed | enthalpy of homolysis (eV) |
| --- | --- | --- |
| N-S | CN1CC([S](=O)=O)CCC1(C)C(F)(F)F + [NH]c1ccccc1 | 2.672 |
| C-S | CN1C[CH]CCC1(C)C(F)(F)F + O=[S](=O)Nc1ccccc1 | 3.253 |
| C-N | methyl radical, [CH3] + CC1(C(F)(F)F)CCC(S(=O)(=O)Nc2ccccc2)C[N]1 | 3.387 |
| C-C | CN1CC(S(=O)(=O)Nc2ccccc2)CC[C]1C(F)(F)F + methyl radical, [CH3] | 3.517 |
| C-C | C[C]1CCC(S(=O)(=O)Nc2ccccc2)CN1C + F[C](F)F | 3.844 |
| N-H | CN1CC(S(=O)(=O)[N]c2ccccc2)CCC1(C)C(F)(F)F + hydrogen atom, [H] | 3.883 |
| C-H | [CH2]N1CC(S(=O)(=O)Nc2ccccc2)CCC1(C)C(F)(F)F + hydrogen atom, [H] | 4.041 |
| C-H | CN1CC(S(=O)(=O)Nc2ccccc2)[CH]CC1(C)C(F)(F)F + hydrogen atom, [H] | 4.332 |
| C-H | CN1CC(S(=O)(=O)Nc2ccccc2)C[CH]C1(C)C(F)(F)F + hydrogen atom, [H] | 4.337 |
| C-H | [CH2]C1(C(F)(F)F)CCC(S(=O)(=O)Nc2ccccc2)CN1C + hydrogen atom, [H] | 4.440 |
| C-N | CN1CC(S([NH])(=O)=O)CCC1(C)C(F)(F)F + phenyl radical, [c]1ccccc1 | 4.484 |
| C-H | CN1CC(S(=O)(=O)Nc2c[c]ccc2)CCC1(C)C(F)(F)F + hydrogen atom, [H] | 4.896 |
| C-H | CN1CC(S(=O)(=O)Nc2cc[c]cc2)CCC1(C)C(F)(F)F + hydrogen atom, [H] | 4.920 |
| C-H | CN1CC(S(=O)(=O)Nc2[c]cccc2)CCC1(C)C(F)(F)F + hydrogen atom, [H] | 4.920 |
| C-F | CN1CC(S(=O)(=O)Nc2ccccc2)CCC1(C)[C](F)F + fluorine atom, [F] | 5.461 |